Calculated positions (Å), displacements from the relaxed shape (Å), forces (eV/Å, ±0.009) and work on the way back, half of force times distance (eV), distorted molecules. Atoms in the order of the SMILES, hydrogens last

C#C[C@](O)(Cc1cccs1)OC

atom  x (Å)   y (Å)   z (Å)   dx (Å)  dy (Å)  dz (Å)  Fx (eV/Å)  Fy (eV/Å)  Fz (eV/Å)  work (eV)
C1    1.050   -2.374  -2.756  0.000   0.000   0.000   0.009      -0.004     -0.013     0.000
C2    0.638   -1.733  -1.824  0.000   0.000   0.000   0.009      0.017      0.029      0.000
C3    0.201   -0.909  -0.680  0.000   0.000   0.000   0.124      -0.139     -0.121     0.000
O4    -1.198  -0.968  -0.646  0.000   0.000   0.000   2.736      -6.192     -5.243     0.000
C5    0.699   0.534   -0.855  0.000   0.000   0.000   -0.005     -0.019     0.013      0.000
C6    0.117   1.461   0.163   0.000   0.000   0.000   -0.060     0.069      0.013      0.000
C7    -0.959  2.296   -0.005  0.000   0.000   0.000   0.058      -0.021     0.036      0.000
C8    -1.278  3.039   1.165   0.000   0.000   0.000   0.015      -0.026     -0.033     0.000
C9    -0.433  2.754   2.200   0.000   0.000   0.000   0.003      0.013      0.022      0.000
S10   0.731   1.580   1.764   0.000   0.000   0.000   -0.001     -0.007     0.001      0.000
O11   0.773   -1.358  0.520   0.000   0.000   0.000   -0.056     0.020      -0.016     0.000
C12   0.446   -2.698  0.865   0.000   0.000   0.000   0.014      -0.018     -0.014     0.000
H13   1.401   -2.943  -3.581  0.000   0.000   0.000   -0.001     -0.006     -0.001     0.000
H14   -1.453  -0.350  -0.123  0.035   -0.084  -0.071  -2.786     6.310      5.358      0.504
H15   1.787   0.517   -0.810  0.000   0.000   0.000   -0.026     -0.008     -0.008     0.000
H16   0.402   0.868   -1.848  0.000   0.000   0.000   0.000      0.007      -0.010     0.000
H17   -1.485  2.384   -0.944  0.000   0.000   0.000   -0.016     -0.003     -0.016     0.000
H18   -2.087  3.749   1.231   0.000   0.000   0.000   -0.008     0.012      0.007      0.000
H19   -0.439  3.167   3.195   0.000   0.000   0.000   -0.004     -0.010     -0.016     0.000
H20   -0.633  -2.836  0.912   0.000   0.000   0.000   0.004      -0.004     0.000      0.000
H21   0.883   -2.870  1.842   0.000   0.000   0.000   0.003      0.002      0.005      0.000
H22   0.872   -3.396  0.143   0.000   0.000   0.000   -0.013     0.006      0.007      0.000

Sum of the work: 0.504 eV. Energy above the relaxed shape: 0.441 eV

COCC/C(=N/Cc1ccco1)OC

atom  x (Å)   y (Å)   z (Å)   dx (Å)  dy (Å)  dz (Å)  Fx (eV/Å)  Fy (eV/Å)  Fz (eV/Å)  work (eV)
C1    4.151   1.285   -0.498  0.000   0.000   0.000   0.019      -0.015     0.051      0.000
O2    2.944   1.688   -1.100  0.000   0.000   0.000   -0.064     0.005      -0.020     0.000
C3    1.850   0.953   -0.594  0.000   0.000   0.000   -0.009     -0.044     0.061      0.000
C4    0.613   1.462   -1.300  0.000   0.000   0.000   -0.264     0.152      -0.178     0.000
C5    -0.631  0.763   -0.844  0.000   0.000   0.000   -1.881     0.096      -0.400     0.000
N6    -0.582  -0.157  0.025   0.000   0.000   0.000   -0.434     0.501      -0.525     0.000
C7    -1.842  -0.774  0.402   0.000   0.000   0.000   -0.101     -0.098     0.075      0.000
C8    -1.591  -1.815  1.434   0.000   0.000   0.000   0.012      -0.013     0.006      0.000
C9    -0.475  -2.259  2.060   0.000   0.000   0.000   0.008      0.011      -0.022     0.000
C10   -0.906  -3.293  2.956   0.000   0.000   0.000   0.015      -0.011     0.025      0.000
C11   -2.246  -3.392  2.800   0.000   0.000   0.000   -0.020     -0.008     0.003      0.000
O12   -2.686  -2.495  1.872   0.000   0.000   0.000   0.013      0.006      0.001      0.000
O13   -1.943  1.169   -1.439  -0.120  0.037   -0.054  3.340      -2.435     2.764      0.320
C14   -1.862  2.188   -2.338  0.000   0.000   0.000   -0.806     1.198      -1.205     0.000
H15   4.121   1.435   0.586   0.000   0.000   0.000   0.002      -0.001     -0.022     0.000
H16   4.358   0.229   -0.697  0.000   0.000   0.000   0.000      0.003      -0.004     0.000
H17   4.946   1.892   -0.921  0.000   0.000   0.000   -0.005     -0.002     -0.007     0.000
H18   1.757   1.091   0.488   0.000   0.000   0.000   0.006      0.002      -0.003     0.000
H19   1.983   -0.117  -0.776  0.000   0.000   0.000   0.008      -0.007     -0.006     0.000
H20   0.524   2.536   -1.128  0.000   0.000   0.000   -0.003     -0.009     -0.020     0.000
H21   0.740   1.330   -2.376  0.000   0.000   0.000   -0.008     0.019      -0.004     0.000
H22   -2.542  -0.028  0.790   0.000   0.000   0.000   0.038      0.004      -0.021     0.000
H23   -2.330  -1.226  -0.466  0.000   0.000   0.000   0.030      0.025      -0.002     0.000
H24   0.521   -1.891  1.894   0.000   0.000   0.000   -0.006     -0.004     0.010      0.000
H25   -0.299  -3.880  3.624   0.000   0.000   0.000   -0.007     0.007      -0.013     0.000
H26   -3.000  -4.014  3.246   0.000   0.000   0.000   0.006      0.008      -0.005     0.000
H27   -2.903  2.278   -2.628  0.000   0.000   0.000   -0.014     0.539      -0.484     0.000
H28   -1.527  3.128   -1.904  0.000   0.000   0.000   0.052      0.085      0.022      0.000
H29   -1.263  1.954   -3.217  0.000   0.000   0.000   0.073      -0.015     -0.075     0.000

Sum of the work: 0.320 eV. Energy above the relaxed shape: 0.351 eV

CC[C@H](c1ccccc1)C1CC1

atom  x (Å)   y (Å)   z (Å)   dx (Å)  dy (Å)  dz (Å)  Fx (eV/Å)  Fy (eV/Å)  Fz (eV/Å)  work (eV)
C1    1.256   -0.622  -2.409  0.000   0.000   0.000   0.001      0.030      -0.032     0.000
C2    1.617   0.164   -1.158  0.000   0.000   0.000   -0.037     -0.031     -0.049     0.000
C3    0.782   -0.233  0.062   0.000   0.000   0.000   0.208      0.073      -0.251     0.000
C4    -0.699  -0.023  -0.153  0.000   0.000   0.000   -0.010     0.008      0.008      0.000
C5    -1.598  -1.076  0.000   0.000   0.000   0.000   -0.026     -0.011     0.006      0.000
C6    -2.966  -0.885  -0.174  0.000   0.000   0.000   0.023      0.008      -0.009     0.000
C7    -3.455  0.372   -0.508  0.000   0.000   0.000   0.001      -0.011     0.004      0.000
C8    -2.569  1.433   -0.665  0.000   0.000   0.000   -0.007     0.014      -0.008     0.000
C9    -1.205  1.236   -0.488  0.000   0.000   0.000   0.018      0.008      0.009      0.000
C10   1.250   0.492   1.303   0.000   0.000   0.000   0.047      0.018      -1.362     0.000
C11   1.039   -0.195  2.562   0.025   -0.064  -0.083  -1.223     3.522      4.485      0.314
C12   2.410   -0.060  2.081   0.000   0.000   0.000   1.088      -0.517     -0.690     0.000
H13   1.888   -0.337  -3.249  0.000   0.000   0.000   0.005      -0.005     -0.009     0.000
H14   0.218   -0.451  -2.694  0.000   0.000   0.000   0.001      -0.003     0.004      0.000
H15   1.381   -1.693  -2.244  0.000   0.000   0.000   0.005      -0.016     0.007      0.000
H16   2.670   0.010   -0.909  0.000   0.000   0.000   -0.008     0.001      0.005      0.000
H17   1.497   1.234   -1.343  0.000   0.000   0.000   -0.002     0.000      0.000      0.000
H18   0.937   -1.305  0.235   0.000   0.000   0.000   0.000      0.023      -0.002     0.000
H19   -1.223  -2.059  0.257   0.000   0.000   0.000   0.004      0.005      -0.004     0.000
H20   -3.646  -1.716  -0.050  0.000   0.000   0.000   0.003      -0.003     0.001      0.000
H21   -4.516  0.524   -0.646  0.000   0.000   0.000   -0.012     0.002      -0.001     0.000
H22   -2.942  2.414   -0.926  0.000   0.000   0.000   0.011      -0.009     0.005      0.000
H23   -0.527  2.071   -0.613  0.000   0.000   0.000   -0.006     -0.007     0.004      0.000
H24   1.174   1.572   1.256   0.000   0.000   0.000   -0.127     -0.054     0.141      0.000
H25   0.769   0.512   3.477   0.000   0.000   0.000   0.517      -1.582     -1.925     0.000
H26   0.527   -1.095  2.659   0.000   0.000   0.000   -0.552     -1.520     -0.296     0.000
H27   2.851   -0.980  1.722   0.000   0.000   0.000   0.199      0.109      -0.204     0.000
H28   3.105   0.631   2.531   0.000   0.000   0.000   -0.118     -0.052     0.162      0.000

Sum of the work: 0.314 eV. Energy above the relaxed shape: 0.335 eV

CC(=O)N[C@H]1C(=O)OC[C@@H]1CF

atom  x (Å)   y (Å)   z (Å)   dx (Å)  dy (Å)  dz (Å)  Fx (eV/Å)  Fy (eV/Å)  Fz (eV/Å)  work (eV)
C1    -2.692  -0.752  -1.968  -0.051  -0.031  0.066   6.318      2.410      -5.291     0.373
C2    -1.540  -0.832  -1.058  -0.028  -0.023  -0.016  2.166      -1.108     3.240      0.044
O3    -1.400  -1.823  -0.242  0.002   -0.098  0.003   -0.111     3.846      -2.854     0.193
N4    -0.608  0.289   -1.092  -0.001  0.079   -0.015  -2.765     -4.242     2.298      0.183
C5    0.571   0.131   -0.310  -0.045  0.033   0.026   1.101      -1.675     -1.197     0.068
C6    1.615   1.045   -0.939  -0.030  -0.015  -0.031  -1.641     -1.308     4.268      0.032
O7    1.607   1.461   -2.024  -0.089  -0.001  0.010   0.708      1.084      -2.743     0.046
O8    2.430   1.357   0.059   -0.065  -0.075  -0.002  3.187      2.267      -0.822     0.188
C9    2.182   0.899   1.344   0.098   0.046   0.023   -4.409     -2.956     -1.847     0.305
C10   0.548   0.454   1.166   -0.063  -0.037  0.028   3.092      3.589      -1.299     0.182
C11   0.219   -0.582  2.085   0.064   0.001   -0.008  -3.817     -1.216     1.240      0.128
F12   0.459   -0.156  3.421   0.002   0.007   0.033   0.219      -0.575     -1.158     0.021
H13   -2.488  -1.514  -2.735  0.013   -0.013  0.047   -0.425     0.031      0.244      -0.003
H14   -2.678  0.238   -2.551  0.013   -0.007  -0.020  -0.237     -1.320     1.001      0.007
H15   -3.519  -0.898  -1.529  0.056   0.019   -0.012  -6.067     -1.144     3.212      0.200
H16   -0.585  0.807   -1.916  -0.006  -0.011  -0.036  0.301      0.991      -1.419     -0.019
H17   1.046   -0.907  -0.467  0.028   0.012   -0.040  -0.881     1.000      0.315      0.013
H18   2.726   -0.004  1.554   0.032   0.027   0.042   0.477      -0.225     0.120      -0.007
H19   2.224   1.589   2.111   -0.039  -0.002  0.017   0.569      1.765      1.027      0.004
H20   -0.045  1.408   1.253   -0.045  0.021   -0.009  0.427      -0.995     0.374      0.022
H21   0.688   -1.540  1.826   0.004   -0.021  -0.088  0.054      0.296      0.606      0.030
H22   -0.927  -0.685  1.964   -0.014  0.077   -0.067  1.734      -0.516     0.686      0.055

Sum of the work: 2.063 eV. Energy above the relaxed shape: 2.089 eV